# Electron affinities of radicals, calculated (gas phase, 298.15 K, machine-learned potential, ±0.5 kcal/mol)

{"radical": "[S]c1ccc(Cl)o1", "anion": "[S-]c1ccc(Cl)o1", "electron_affinity_kcal_per_mol": 54.3}
{"radical": "[O]c1cc([N+](=O)[O-])[nH]n1", "anion": "O=[N+]([O-])c1cc([O-])n[nH]1", "electron_affinity_kcal_per_mol": 67.2}
{"radical": "O=[N+]([O-])C1=CC(O)=N[N]1", "anion": "O=[N+]([O-])c1cc(O)n[n-]1", "electron_affinity_kcal_per_mol": 85.1}
{"radical": "[CH2]S(=O)(=O)NCc1ccccc1", "anion": "[CH2-]S(=O)(=O)NCc1ccccc1", "electron_affinity_kcal_per_mol": 52.5}
{"radical": "CS(=O)(=O)[N]Cc1ccccc1", "anion": "CS(=O)(=O)[N-]Cc1ccccc1", "electron_affinity_kcal_per_mol": 71.3}
{"radical": "FC1COC([S])C1", "anion": "FC1COC([S-])C1", "electron_affinity_kcal_per_mol": 57.4}
{"radical": "[CH2]S(=O)(=O)c1cccc2ccc([N+](=O)[O-])cc12", "anion": "[CH2-]S(=O)(=O)c1cccc2ccc([N+](=O)[O-])cc12", "electron_affinity_kcal_per_mol": 64.1}
{"radical": "[NH]C=NO", "anion": "[NH-]C=NO", "electron_affinity_kcal_per_mol": 37.6}
{"radical": "NC=N[O]", "anion": "NC=N[O-]", "electron_affinity_kcal_per_mol": 36.8}
{"radical": "C=COC(C=C)C[O]", "anion": "C=COC(C=C)C[O-]", "electron_affinity_kcal_per_mol": 53.0}